Computed tautomeric equilibria (gas phase, 298.15 K, ±2 kJ/mol)

| tautomer A | tautomer B | ΔH (A to B) (kJ/mol) | ΔG (A to B) (kJ/mol) | B at equilibrium (%) |
| --- | --- | --- | --- | --- |
| C=C(O)c1cncc([N+](=O)[O-])c1 | CC(=O)c1cncc([N+](=O)[O-])c1 | -45.0 | -46.6 | >99 |
| CC(C)(C)c1cncc(C(=N)O)c1 | CC(C)(C)c1cncc(C(N)=O)c1 | -49.0 | -50.4 | >99 |
| CC(C)(C)C1=CN=CC(=S)C1 | CC(C)(C)c1cncc(S)c1 | -110.0 | -111.3 | >99 |